Car of single atoms of Si, Si26, computed

Start (Å):
Si (-7.92, 0.04, 0.12); Si (-5.53, 0.05, -0.05); Si (-3.32, 0.01, -0.06); Si (-0.89, -0.01, 0.08); Si (1.47, 0.07, 0.00); Si (3.82, 0.09, 0.10); Si (6.04, -0.00, 0.05); Si (7.96, 0.49, -0.04); Si (7.95, 2.85, -0.08); Si (5.98, 3.18, 0.06); Si (3.80, 3.51, -0.18); Si (2.75, 5.58, 0.00); Si (0.96, 6.32, 0.09); Si (-1.31, 6.48, -0.12); Si (-3.41, 5.80, -0.04); Si (-4.47, 3.79, -0.13); Si (-6.51, 3.21, 0.00); Si (-8.04, 2.29, -0.00); Si (-2.57, -2.40, -0.03); Si (-7.00, -2.35, 0.01); Si (-5.98, -4.30, -0.03); Si (-3.60, -4.37, -0.04); Si (7.09, -2.55, 0.06); Si (2.66, -2.49, -0.03); Si (3.60, -4.36, 0.03); Si (5.99, -4.41, -0.01)

Relaxed: Si26
Energy released: 29.5 eV, ±2%

Relaxed positions (Å):
Si (-4.93, -0.35, 0.03); Si (-4.44, 1.63, 1.58); Si (-1.81, 0.39, -1.83); Si (-1.17, 0.31, 0.55); Si (0.10, 1.66, -0.98); Si (1.14, 1.99, 1.33); Si (2.39, 0.06, 0.71); Si (4.03, -0.30, -1.24); Si (3.82, 0.89, -3.09); Si (2.46, 1.58, -1.32); Si (2.59, 3.45, 0.18); Si (2.14, 5.66, -0.17); Si (0.45, 4.62, 0.97); Si (-0.33, 3.19, 2.76); Si (-1.25, 3.45, -0.05); Si (-2.16, 2.03, 1.76); Si (-3.68, 3.52, 0.20); Si (-3.70, 1.41, -0.84); Si (-1.21, -1.90, 1.48); Si (-2.71, -1.32, -0.39); Si (-1.13, -3.14, -0.99); Si (0.49, -3.72, 0.66); Si (4.19, -1.51, 0.77); Si (0.73, -1.36, -0.08); Si (0.99, -2.67, -1.99); Si (2.54, -3.05, -0.24)


Ladder of single atoms of Ca and F, Ca8F8

Start (Å):
Ca -0.02 2.27 0.02
F 0.07 4.75 -0.06
Ca -0.00 7.01 0.02
F 0.06 9.42 -0.01
Ca -0.00 11.77 -0.10
F 0.02 14.20 0.00
Ca 4.88 0.04 -0.06
F 5.02 2.32 0.03
Ca 4.96 4.67 0.05
F 4.93 7.00 0.02
Ca 4.95 9.44 0.04
F 4.99 11.80 0.04
Ca 4.98 14.21 -0.03
F 2.51 2.66 0.05
Ca 2.44 7.37 0.04
F 2.42 11.97 -0.01

Relaxed: Ca8F8
Energy released: 1203 kJ/mol, ±2%


Snake of single atoms of C, C12

Start (Å):
C -0.01 0.07 0.01
C 0.76 1.14 -0.07
C 1.79 1.80 0.03
C 2.78 0.98 -0.11
C 3.42 -0.15 -0.01
C 4.36 -1.43 0.02
C 5.44 -1.81 -0.03
C 6.48 -0.83 0.01
C 7.18 0.46 0.05
C 7.98 1.40 0.05
C 9.22 1.64 -0.07
C 10.10 0.55 0.02

Relaxed: C12
Energy released: 911 kJ/mol, ±2%

Relaxed positions (Å):
C -2.09 -0.00 -0.04
C -0.80 0.03 -0.03
C 0.50 0.06 -0.02
C 1.77 0.11 -0.01
C 3.05 0.17 -0.01
C 4.32 0.25 -0.01
C 5.60 0.33 -0.01
C 6.87 0.41 -0.01
C 8.15 0.50 -0.00
C 9.42 0.58 0.01
C 10.71 0.65 0.02
C 12.00 0.73 0.03


Tree of single atoms of S and Zn, Zn6S6

Start (Å):
Zn (0.05, 0.07, -0.14); Zn (0.00, 2.01, 0.03); Zn (0.03, 3.84, -0.01); S (0.08, 5.71, 0.06); Zn (-0.05, 7.79, -0.01); S (-0.02, 9.55, -0.10); S (-4.19, 4.15, 0.10); Zn (-2.09, 3.55, -0.04); Zn (2.07, 3.44, -0.06); S (4.19, 4.15, 0.10); S (-2.62, 7.63, 0.01); S (2.73, 7.58, -0.05)

Relaxed: Zn4S2 and Zn2S4
Energy released: 14.6 eV, ±2%

Relaxed positions (Å):
Zn -0.59 1.57 -0.69
Zn -2.61 0.37 -0.26
Zn 0.52 6.49 0.88
S 0.22 8.45 1.81
Zn 2.81 9.37 0.08
S 4.20 10.39 -1.42
S -6.47 -1.95 0.60
Zn -4.63 -0.83 0.19
Zn 0.88 4.43 -0.15
S 1.28 2.56 -1.14
S 2.22 10.36 -1.89
S 2.35 8.27 1.88